Computed reaction enthalpies from bond strengths (gas phase, 298.15 K, bond dissociation enthalpies in kJ/mol, machine-learned potential, ±2 kJ/mol):

N#CC1SCC1O + OO → N#CO + OC1CSC1O: ΔH -199 kJ/mol
  broken: C-C in N#CC1SCC1O 468, O-O in OO 210
  formed: C-O in N#CO 492, C-O in OC1CSC1O 385